Torsional energies, calculated (isolated molecules, the rest relaxed at each angle, atoms numbered as in the SMILES, hydrogens last, from a machine-learned potential, ±0.4 kJ/mol):

**CC[C@@H]1COC(=O)[C@@H]1[C@@H]1CO1**

C6-C8-C9-C10 angle (degrees),relative energy (kJ/mol)
0,4.4
30,0.0
60,12.2
90,27.5
120,21.3
150,14.3
180,22.6
210,35.2
240,27.0
270,17.6
300,24.2
330,18.2

**CC(C)c1cc[nH]n1**

C1-C2-C4-C5 angle (degrees),relative energy (kJ/mol)
0,1.5
30,0.8
60,0.0
90,0.7
120,1.2
150,1.3
180,1.5
210,1.3
240,1.2
270,0.7
300,0.0
330,0.8